Calculated electron affinities of radicals (isolated molecules, 298.15 K, ±1.7 kJ/mol):

{"radical": "N=C[CH]C(=O)O", "anion": "N=C[CH-]C(=O)O", "electron_affinity_kj_per_mol": 253}
{"radical": "N=CCC([O])=O", "anion": "N=CCC(=O)[O-]", "electron_affinity_kj_per_mol": 365}
{"radical": "N=CCC[O]", "anion": "N=CCC[O-]", "electron_affinity_kj_per_mol": 221}
{"radical": "[NH]CC=N", "anion": "N=CC[NH-]", "electron_affinity_kj_per_mol": 119}